Proton affinities (computed, gas phase, 298.15 K, from a machine-learned potential, ±0.02 eV)

O=CC(S)CCF:

ion formed	atom	proton affinity (eV)
[OH+]=CC(S)CCF	O	8.446
O=CC([SH2+])CCF	S	8.102

C=CC(=O)OCCC:

ion formed	atom	proton affinity (eV)
C=CC(=[OH+])OCCC	O	8.724
C=CC(=O)[OH+]CCC	O	7.899

CC(C)CN=C=N:

ion formed	atom	proton affinity (eV)
CC(C)CN=C=[NH2+]	N	9.225
CC(C)C[NH+]=C=N	N	8.937

C=COC(=O)CS(C)=O:

ion formed	atom	proton affinity (eV)
C=COC(=O)CS(C)=[OH+]	O	9.237

C1CNC2SCNC2C1:

ion formed	atom	proton affinity (eV)
C1C[NH2+]C2SCNC2C1	N	9.968
C1CNC2SC[NH2+]C2C1	N	9.758
C1CNC2[SH+]CNC2C1	S	8.915